A distorted molecule, calculated positions (Å) and forces (eV/Å, ±0.009). Atoms in the order of the SMILES, hydrogens last

CC#C[C@H]1CC[C@@H](F)C1=O

Energy above the relaxed shape: 0.578 eV

C1: at (-2.175, -2.489, 1.287); force (-0.016, -0.036, -0.084)
C2: at (-1.221, -1.396, 1.131); force (-0.005, -0.009, -0.011)
C3: at (-0.443, -0.481, 1.019); force (0.818, 1.134, 0.593)
C4: at (0.520, 0.680, 0.945); force (-2.393, -3.858, -8.545)
C5: at (1.704, 0.228, -0.026); force (0.016, 0.439, 1.085)
C6: at (1.211, 0.391, -1.468); force (-0.304, 0.048, 0.311)
C7: at (0.468, 1.710, -1.409); force (-0.050, -0.328, 0.106)
F8: at (-0.450, 1.885, -2.412); force (0.013, 0.002, 0.043)
C9: at (-0.203, 1.704, -0.031); force (0.279, 0.254, 1.262)
O10: at (-1.110, 2.414, 0.301); force (-0.090, -0.012, -0.247)
H11: at (-1.971, -3.284, 0.572); force (-0.006, -0.007, 0.005)
H12: at (-3.190, -2.134, 1.122); force (-0.009, -0.003, 0.004)
H13: at (-2.118, -2.910, 2.288); force (0.012, 0.017, 0.001)
H14: at (0.759, 1.056, 1.794); force (1.569, 2.383, 5.469)
H15: at (2.527, 0.918, 0.167); force (0.168, -0.061, -0.130)
H16: at (2.045, -0.780, 0.193); force (-0.017, 0.018, 0.018)
H17: at (0.501, -0.400, -1.714); force (0.000, 0.020, 0.000)
H18: at (2.011, 0.385, -2.203); force (0.047, -0.011, 0.062)
H19: at (1.166, 2.552, -1.439); force (-0.032, 0.009, 0.058)